Enthalpies of isomers of C11H19Cl2N3, calculated (isolated molecules, 298.15 K, ±1.1 kJ/mol)

| isomer | relative enthalpy (kJ/mol) |
| --- | --- |
| C=C[C@]1(Cl)[C@H](NN)C[C@@H](Cl)[C@@H]2CNCC[C@@H]21 | 13 |
| C=C[C@]1(Cl)[C@H](NN)C[C@@H](Cl)[C@H]2CNCC[C@@H]21 | 0 |
| C=C[C@]1(Cl)[C@@H](NN)C[C@@H](Cl)[C@H]2CNCC[C@H]21 | 24 |
| C=C[C@]1(Cl)[C@H](NN)C[C@@H](Cl)[C@H]2CNCC[C@H]21 | 21 |